Reaction thermochemistry, computed (gas phase, 298.15 K, machine-learned potential, ±4 kJ/mol)

| reaction | heat of reaction (kJ/mol) | Gibbs energy of reaction (kJ/mol) |
| --- | --- | --- |
| CC(C)CC(=O)N(C)Cc1ccccc1 + ClCl -> CC(C)CC(=O)N(C)Cc1ccccc1Cl + Cl | -126.6 | -122.0 |
| CC(C)CC(=O)N(C)Cc1ccccc1 + ClCl -> CC(CCl)CC(=O)N(C)Cc1ccccc1 + Cl | -125.0 | -120.6 |
| CC(C)CC(=O)N(C)Cc1ccccc1 + C -> CC(=O)N(C)Cc1ccccc1 + CC(C)C | 10.6 | 1.8 |
| CC(C)CC(=O)N(C)Cc1ccccc1 + O[N+](=O)[O-] -> CC(C)CC(=O)N(C)Cc1cccc([N+](=O)[O-])c1 + O | -129.5 | -122.3 |
| CC(C)CC(=O)N(C)Cc1ccccc1 + ClCl -> CC(C)CC(=O)N(C)Cc1cccc(Cl)c1 + Cl | -123.5 | -120.3 |
| CC(C)CC(=O)N(C)Cc1ccccc1 + O -> CC(C)CC(=O)O + CNCc1ccccc1 | 25.2 | 17.1 |
| CC(C)CC(=O)N(C)Cc1ccccc1 + C -> CC + CCCC(=O)N(C)Cc1ccccc1 | 18.5 | 13.9 |
| CC(C)CC(=O)N(C)Cc1ccccc1 + O[N+](=O)[O-] -> CC(C)CC(=O)N(C)Cc1ccccc1[N+](=O)[O-] + O | -118.7 | -109.7 |